# Computed enthalpies of isomers (gas phase, 298.15 K)

## C11H21NS (±0.2 kcal/mol)

isomer: ΔH relative to the lowest isomer listed (kcal/mol)
- C1CCS[C@@H]2CCCCN[C@H]2CC1: 0.0
- C1CCS[C@@H]2CCCCN[C@@H]2CC1: 1.5

## C7H6N2 (±0.19 kcal/mol)

- CC#C/C=C/C=N/C#N: 0.0
- CC#C/C=C\C=N\C#N: 0.0
- CC#C/C=C/C=N\C#N: 0.4
- CC#C/C=C\C=N/C#N: 0.6

## C7H10O2 (±0.4 kcal/mol)

- O=C(O)[C@@]12CCC[C@@H]1C2: 0.0
- O=CCC(=O)C1CCC1: 28.6
- CCC#CCOC(C)=O: 33.2
- C=CCOC/C=C/C=O: 47.2
- C#CCC(=O)OCCC: 36.2
- CC(=O)C[C@@H]1CCC1=O: 17.4
- CC(=O)C/C=C/CC=O: 21.4
- C=C(/C=C/[C@@H]1CO1)CO: 57.9

## C7H13N2O2P (±0.2 kcal/mol)

- C=C[C@@H](N/C=C/[N+](=O)[O-])P(C)C: 4.1
- C=C[C@@H](N/C=C\[N+](=O)[O-])P(C)C: 0.0

## C12H15BN2O7 (±0.3 kcal/mol)

- COc1nc(O)cnc1OC(=O)[C@@H]1CC[C@@H](C=O)[C@H]1B(O)O: 0.6
- COc1nc(O)cnc1OC(=O)[C@@H]1CC[C@@H](C=O)[C@@H]1B(O)O: 0.0
- COc1nc(O)cnc1OC(=O)[C@@H]1CC[C@H](C=O)[C@@H]1B(O)O: 1.9
- COc1nc(O)cnc1OC(=O)[C@@H]1CC[C@H](C=O)[C@H]1B(O)O: 0.0

## C6H10O6S (±0.6 kcal/mol)

- COC(=O)CC(=O)[C@@H](O)S(C)(=O)=O: 20.7
- COC(=O)COC(=O)CS(C)(=O)=O: 14.5
- CC(=O)COC(=O)[C@@H](O)S(C)(=O)=O: 22.4
- CC(=O)OCOC(=O)CS(C)(=O)=O: 6.8
- CC(=O)O[C@@H](O)C(=O)CS(C)(=O)=O: 13.3
- CS(=O)(=O)CC(=O)OCCC(=O)O: 0.0
- CC(=O)OC[C@@H](C(=O)O)S(C)(=O)=O: 1.8
- COC(=O)COC(=O)OC[S@@](C)=O: 29.3